## Geometry (calculated, isolated molecules, Å, at the energy minimum)

27
C11H12O3S
H 1.289 -5.297 -0.046
H -1.500 1.365 -0.059
H 0.324 -5.832 -1.463
H 2.028 -6.335 -1.300
C 0.385 0.299 0.068
C 0.658 -2.924 -1.694
O 1.799 -4.475 -3.408
H -0.299 -3.079 -2.174
C 0.042 -0.769 -0.684
C 1.307 -5.544 -1.103
C -0.753 4.690 2.177
C -0.500 1.396 0.357
O -2.246 3.580 0.940
C -0.974 3.565 1.435
O 3.111 -3.713 -1.434
C -2.825 4.729 1.376
H 1.959 -1.783 -0.536
C -0.131 2.447 1.117
H -2.163 6.394 2.604
H 0.163 4.938 2.683
H 1.387 0.344 0.484
H 0.867 2.484 1.536
C 0.959 -1.849 -0.951
C -1.962 5.447 2.136
H -0.954 -0.827 -1.109
S 1.871 -4.140 -2.016
H -3.841 4.889 1.065
SMILES: CS(=O)(=O)/C=C/C=C/C=C/c1ccco1

27
C11H12O3S
O 4.924 2.373 0.959
H 3.204 1.711 -1.167
O -3.487 -0.260 -1.074
H -6.566 -1.310 -0.754
H 5.721 0.337 -0.783
H 1.645 0.243 1.029
C -4.683 -1.327 0.478
C -1.014 -0.334 0.656
S 4.274 1.096 0.917
H -4.943 -1.826 1.395
C -0.625 0.350 -0.555
C -2.239 -0.830 0.945
H -1.386 0.496 -1.306
C -3.450 -0.824 0.169
H 4.917 -1.015 0.085
H 0.783 1.320 -1.767
C -5.528 -1.059 -0.639
H -4.938 -0.016 -2.525
C 2.971 1.196 -0.245
C -4.752 -0.414 -1.544
C 0.617 0.821 -0.820
H 6.249 -0.108 0.861
O 3.768 0.498 2.119
H -2.363 -1.316 1.904
H -0.259 -0.469 1.418
C 1.757 0.716 0.062
C 5.402 -0.048 0.181
SMILES: CS(=O)(=O)/C=C/C=C\C=C/c1ccco1

29
C12H13NO2S
H 2.347 3.625 3.902
H -0.305 -1.017 -4.856
O 2.945 0.553 5.467
H 2.444 0.842 1.575
H 0.557 0.660 3.998
H 3.313 3.344 5.381
H -4.682 -2.404 -3.248
H -0.535 -0.057 1.791
H 1.434 0.183 -0.546
C 1.503 0.644 2.075
C 0.398 0.159 1.283
C -3.700 -2.086 -3.574
C -0.473 -0.712 -2.193
H -3.056 -1.583 -1.604
H -1.522 -0.744 -0.359
H -2.067 -1.874 -6.364
C -2.254 -1.794 -5.301
H 1.566 2.987 5.389
N -3.462 -2.180 -4.888
C 1.438 0.848 3.399
C 0.494 -0.034 -0.049
S 2.860 1.357 4.283
C -0.588 -0.524 -0.865
C -2.781 -1.620 -2.648
O 3.962 1.426 3.369
H 0.475 -0.476 -2.665
C 2.469 3.004 4.785
C -1.516 -1.215 -3.084
C -1.264 -1.313 -4.453
SMILES: CS(=O)(=O)/C=C/C=C/C=C/c1ccncc1

29
C12H13NO2S
C 0.300 -1.430 -1.454
H 0.376 0.308 -0.143
C 1.623 4.196 -0.519
H -0.487 -1.089 1.166
H 2.731 4.864 -3.490
O -1.142 -1.254 3.462
O -1.060 -3.674 4.037
C 1.275 2.858 -0.618
H 0.548 -1.750 -2.460
H 2.169 2.483 -3.848
C -0.248 -2.341 -0.619
C 0.594 -0.052 -1.140
H -3.714 -1.885 2.623
H 1.484 4.723 0.416
H -3.583 -2.464 4.311
C 1.462 2.192 -1.833
H -1.363 -4.028 1.261
C 1.998 2.939 -2.882
N 2.137 4.916 -1.524
C 2.315 4.277 -2.681
H 0.867 2.354 0.246
H -0.413 -3.345 -0.988
C -3.314 -2.657 3.274
H -3.652 -3.646 2.977
C 1.129 0.786 -2.049
S -1.550 -2.607 3.217
C -0.640 -2.076 0.747
H 1.340 0.402 -3.042
C -1.181 -3.001 1.551
SMILES: CS(=O)(=O)/C=C/C=C\C=C\c1ccncc1

23
C7H11BO3S
H -1.071 -0.559 -0.902
C 1.054 3.609 3.162
H -0.090 -4.137 -1.828
C 0.459 1.242 0.379
O -2.644 -1.763 -1.985
B -1.983 -2.939 -2.179
C 1.303 2.057 1.029
H 1.249 -2.602 -0.691
C -0.535 -3.162 -1.648
S 0.847 3.728 1.380
C 0.254 -2.285 -0.989
H -3.520 -1.791 -2.377
H -2.144 -4.722 -2.972
H -0.523 1.615 0.104
H 2.078 3.305 3.371
H 0.870 4.601 3.565
C 0.776 -0.121 0.018
H 1.759 -0.493 0.284
O 1.947 4.597 0.902
H 0.339 2.893 3.564
O -2.651 -3.919 -2.861
H 2.313 1.772 1.305
C -0.090 -0.926 -0.631
SMILES: C[S@@](=O)/C=C/C=C/C=C\B(O)O

23
C7H11BO3S
O 4.548 1.736 2.405
C 2.221 1.549 1.374
H 2.265 -0.825 0.040
H -1.250 0.662 -0.533
H -1.823 -1.895 -2.125
H -4.394 -2.315 -1.495
H -4.173 -1.369 0.016
C 1.232 0.973 0.655
C -4.506 -1.342 -1.019
H -5.539 -1.009 -1.083
H 5.017 -0.328 1.395
C 1.325 -0.299 -0.032
C 0.324 -0.866 -0.744
C -0.996 -0.307 -0.948
H 1.965 2.506 1.821
S -3.510 -0.128 -1.897
B 3.663 1.022 1.641
H 0.287 1.498 0.584
H 0.513 -1.826 -1.210
O 4.109 -0.162 1.132
C -1.956 -0.935 -1.639
O -3.511 1.103 -1.074
H 4.188 2.557 2.738
SMILES: C[S@@](=O)/C=C/C=C\C=C/B(O)O